**Computed conformers (isolated molecules, atoms numbered as in the SMILES, hydrogens last, from a machine-learned potential, ±0.4 kJ/mol)**

COC[Si@@](C)(CC(C)(C)C)[C@@]12CCO[C@H]1C[C@@H](NO)[C@H]2CCO:

conformer: shape | ΔE (kJ/mol)
1: C1-O2-C3-Si4 169°; O2-C3-Si4-C5 -170°; C3-Si4-C6-C7 -74°; Si4-C6-C7-C8 50°; C3-Si4-C11-C12 164°; hydrogen bond N18-H···O2 1.97 Å | 0.0
2: C1-O2-C3-Si4 -176°; O2-C3-Si4-C5 47°; C3-Si4-C6-C7 -84°; Si4-C6-C7-C8 173°; C3-Si4-C11-C12 -177°; hydrogen bond N18-H···O2 1.96 Å | 10.2

COC[Si@@](C)(CC(C)(C)CCl)[C@@H]1CC[C@@H]1C(=O)OC:

1: C1-O2-C3-Si4 -176°; O2-C3-Si4-C5 170°; C3-Si4-C6-C7 40°; Si4-C6-C7-C8 -67°; C6-C7-C10-Cl11 61° | 0.0
2: C1-O2-C3-Si4 -176°; O2-C3-Si4-C5 177°; C3-Si4-C6-C7 178°; Si4-C6-C7-C8 168°; C6-C7-C10-Cl11 179° | 2.4
3: C1-O2-C3-Si4 -177°; O2-C3-Si4-C5 64°; C3-Si4-C6-C7 -87°; Si4-C6-C7-C8 51°; C6-C7-C10-Cl11 -180° | 3.6
4: C1-O2-C3-Si4 177°; O2-C3-Si4-C5 -77°; C3-Si4-C6-C7 71°; Si4-C6-C7-C8 -48°; C6-C7-C10-Cl11 -60° | 4.9
5: C1-O2-C3-Si4 -177°; O2-C3-Si4-C5 56°; C3-Si4-C6-C7 172°; Si4-C6-C7-C8 -71°; C6-C7-C10-Cl11 -63° | 7.2

COC[Si@@](C)(CC(C)(C)CCl)[C@H]1CC[C@@H]1C(=O)OC:

1: C1-O2-C3-Si4 -180°; O2-C3-Si4-C5 -51°; C3-Si4-C6-C7 -46°; Si4-C6-C7-C8 -55°; C6-C7-C10-Cl11 55° | 0.0
2: C1-O2-C3-Si4 -179°; O2-C3-Si4-C5 65°; C3-Si4-C6-C7 -164°; Si4-C6-C7-C8 71°; C6-C7-C10-Cl11 -60° | 2.0
3: C1-O2-C3-Si4 -174°; O2-C3-Si4-C5 -178°; C3-Si4-C6-C7 -146°; Si4-C6-C7-C8 68°; C6-C7-C10-Cl11 62° | 3.1
4: C1-O2-C3-Si4 179°; O2-C3-Si4-C5 42°; C3-Si4-C6-C7 172°; Si4-C6-C7-C8 57°; C6-C7-C10-Cl11 -55° | 6.8
5: C1-O2-C3-Si4 177°; O2-C3-Si4-C5 -69°; C3-Si4-C6-C7 -166°; Si4-C6-C7-C8 -46°; C6-C7-C10-Cl11 -179° | 8.8

COC[Si@@](C)(CC(C)(C)CCl)[C@H]1CC[C@H]1C(=O)OC:

1: C1-O2-C3-Si4 172°; O2-C3-Si4-C5 174°; C3-Si4-C6-C7 -88°; Si4-C6-C7-C8 -65°; C6-C7-C10-Cl11 61° | 0.0
2: C1-O2-C3-Si4 -180°; O2-C3-Si4-C5 167°; C3-Si4-C6-C7 53°; Si4-C6-C7-C8 -71°; C6-C7-C10-Cl11 -63° | 0.7
3: C1-O2-C3-Si4 179°; O2-C3-Si4-C5 -64°; C3-Si4-C6-C7 55°; Si4-C6-C7-C8 50°; C6-C7-C10-Cl11 -179° | 5.5
4: C1-O2-C3-Si4 177°; O2-C3-Si4-C5 -76°; C3-Si4-C6-C7 72°; Si4-C6-C7-C8 -44°; C6-C7-C10-Cl11 -179° | 8.0
5: C1-O2-C3-Si4 179°; O2-C3-Si4-C5 -62°; C3-Si4-C6-C7 -176°; Si4-C6-C7-C8 72°; C6-C7-C10-Cl11 64° | 8.1

COC[Si@@](C)(CC(N)=O)c1sc(Br)cc1C(=O)c1nocc1N:

1: C1-O2-C3-Si4 -169°; O2-C3-Si4-C5 175°; C3-Si4-C6-C7 170°; Si4-C6-C7-N8 -98°; C6-C7-N8-H34 14°; hydrogen bond N8-H···O17 2.08 Å; hydrogen bond N23-H···O17 2.17 Å | 0.0
2: C1-O2-C3-Si4 177°; O2-C3-Si4-C5 59°; C3-Si4-C6-C7 176°; Si4-C6-C7-N8 86°; C6-C7-N8-H34 -19°; hydrogen bond N23-H···O9 1.93 Å | 3.4
3: C1-O2-C3-Si4 176°; O2-C3-Si4-C5 96°; C3-Si4-C6-C7 -68°; Si4-C6-C7-N8 -134°; C6-C7-N8-H34 -12°; hydrogen bond N23-H···O17 2.13 Å | 6.6
4: C1-O2-C3-Si4 179°; O2-C3-Si4-C5 53°; C3-Si4-C6-C7 -171°; Si4-C6-C7-N8 -85°; C6-C7-N8-H34 169°; hydrogen bond N23-H···O17 2.13 Å | 9.5
5: C1-O2-C3-Si4 -180°; O2-C3-Si4-C5 -60°; C3-Si4-C6-C7 164°; Si4-C6-C7-N8 97°; C6-C7-N8-H34 -15°; hydrogen bond N23-H···O9 2.01 Å | 11.7

COC[Si@@](C)(CCC[N+](=O)[O-])Cc1nnsn1:

1: C1-O2-C3-Si4 174°; O2-C3-Si4-C5 162°; C3-Si4-C6-C7 68°; Si4-C6-C7-C8 -67°; C6-C7-C8-N9 -58° | 0.0
2: C1-O2-C3-Si4 -180°; O2-C3-Si4-C5 -68°; C3-Si4-C6-C7 32°; Si4-C6-C7-C8 -178°; C6-C7-C8-N9 -62° | 2.1
3: C1-O2-C3-Si4 -179°; O2-C3-Si4-C5 -153°; C3-Si4-C6-C7 -71°; Si4-C6-C7-C8 73°; C6-C7-C8-N9 -81° | 5.5
4: C1-O2-C3-Si4 -178°; O2-C3-Si4-C5 -65°; C3-Si4-C6-C7 60°; Si4-C6-C7-C8 179°; C6-C7-C8-N9 61° | 6.1
5: C1-O2-C3-Si4 180°; O2-C3-Si4-C5 -68°; C3-Si4-C6-C7 58°; Si4-C6-C7-C8 -178°; C6-C7-C8-N9 178° | 8.9